**Calculated isomers of C14H10N4 (gas phase, 298.15 K, from a machine-learned potential, ±0.3 kcal/mol)**

| isomer | enthalpy above the lowest of these (kcal/mol) |
| --- | --- |
| C(=N\c1ccc2ccccc2c1)/c1ccnnn1 | 0.0 |
| C(=N/c1ccc2ccccc2c1)/c1ccnnn1 | 5.2 |